# Proton affinities, calculated (isolated molecules, 298.15 K, ±2 kJ/mol)

## Cn1ccc(OC(F)(F)F)c1S(C)(=O)=O

ion formed: atom | proton affinity (kJ/mol)
- Cn1ccc(OC(F)(F)F)c1S(C)(=O)=[OH+]: O | 831

## CCc1cncnc1C

- CCc1c[nH+]cnc1C: N | 928
- CCc1cnc[nH+]c1C: N | 924

## O=C(CO)C(O)O

- OCC(=[OH+])C(O)O: O | 802
- O=C(CO)C(O)[OH2+]: O | 788
- O=C(C[OH2+])C(O)O: O | 778

## CSc1cccc(S(=O)(=O)NCC#N)c1

- C[SH+]c1cccc(S(=O)(=O)NCC#N)c1: S | 842
- CSc1cccc(S(=O)(=[OH+])NCC#N)c1: O | 801
- CSc1cccc(S(=O)(=O)NCC#[NH+])c1: N | 789

## N#CC1CC(N)CCC1=O

- N#CC1CC([NH3+])CCC1=O: N | 887
- [NH+]#CC1CC(N)CCC1=O: N | 823
- N#CC1CC(N)CCC1=[OH+]: O | 821